**Calculated geometry and vibrations (gas phase, Å, at the energy minimum)**

COc1ccc([C@H]2CC[C@@H](c3cccs3)C2)cc1, C16H18OS

36
COc1ccc([C@H]2CC[C@@H](c3cccs3)C2)cc1
C 1.879 1.807 -5.654
O 2.038 0.703 -4.787
C 1.247 0.673 -3.680
C 0.302 1.640 -3.358
C -0.450 1.500 -2.188
C -0.282 0.421 -1.333
C -1.084 0.289 -0.067
C -1.855 -1.058 0.074
C -1.499 -1.612 1.460
C -1.048 -0.382 2.258
C -0.341 -0.679 3.538
C -0.757 -0.402 4.811
C 0.153 -0.844 5.812
C 1.251 -1.453 5.280
S 1.183 -1.489 3.568
C -0.233 0.380 1.211
C 0.676 -0.541 -1.681
C 1.430 -0.423 -2.833
H 2.600 1.668 -6.452
H 2.084 2.747 -5.138
H 0.872 1.838 -6.074
H 0.136 2.494 -3.995
H -1.184 2.258 -1.948
H -1.809 1.105 -0.047
H -2.927 -0.879 -0.008
H -1.587 -1.751 -0.721
H -2.320 -2.144 1.940
H -0.657 -2.305 1.390
H -1.931 0.213 2.513
H -1.688 0.104 5.019
H -0.001 -0.715 6.872
H 2.095 -1.877 5.796
H 0.721 -0.132 1.059
H -0.012 1.408 1.498
H 0.833 -1.399 -1.038
H 2.167 -1.166 -3.100

Harmonic vibrations (cm^-1): 10, 19, 30, 57, 83, 113, 116, 167, 196, 219, 239, 268, 309, 320, 375, 414, 432, 460, 488, 524, 552, 568, 592, 608, 641, 650, 702, 704, 739, 748, 781, 812, 823, 836, 843, 847, 872, 911, 914, 927, 944, 963, 976, 982, 1028, 1033, 1059, 1075, 1084, 1092, 1099, 1125, 1177, 1183, 1195, 1196, 1214, 1215, 1234, 1240, 1257, 1273, 1282, 1301, 1324, 1328, 1332, 1336, 1340, 1360, 1390, 1411, 1455, 1479, 1488, 1489, 1498, 1506, 1515, 1518, 1554, 1581, 1630, 1665, 3018, 3020, 3031, 3039, 3042, 3061, 3087, 3098, 3103, 3113, 3156, 3163, 3170, 3203, 3204, 3217, 3223, 3255
Zero-point energy: 189.5 kcal/mol
Entropy at 298.15 K (vibrations below 60 cm^-1 counted as 60): 541.5 J/(mol K)
Rotational constants (GHz): 1.092, 0.143, 0.136

CP(C)[C@H]1CC[C@H](C(F)F)C1, C8H15F2P

26
CP(C)[C@H]1CC[C@H](C(F)F)C1
C 0.143 2.729 -1.216
P -1.232 1.566 -0.850
C -1.955 2.434 0.600
C -0.290 0.249 0.025
C -1.182 -0.828 0.646
C -0.206 -1.969 0.928
C 0.748 -1.960 -0.280
C 2.169 -2.266 0.106
F 2.244 -3.478 0.723
F 2.637 -1.345 0.998
C 0.617 -0.555 -0.919
H 0.754 2.925 -0.332
H 0.777 2.318 -2.001
H -0.268 3.670 -1.577
H -2.735 1.820 1.047
H -1.200 2.658 1.356
H -2.413 3.366 0.271
H 0.320 0.701 0.815
H -1.704 -0.489 1.540
H -1.934 -1.143 -0.083
H -0.694 -2.932 1.061
H 0.354 -1.752 1.838
H 0.458 -2.727 -0.999
H 2.860 -2.280 -0.738
H 1.585 -0.074 -1.059
H 0.148 -0.638 -1.901

Harmonic vibrations (cm^-1): 16, 56, 95, 103, 140, 195, 206, 212, 222, 257, 275, 293, 332, 437, 478, 539, 620, 690, 699, 730, 776, 812, 825, 872, 880, 914, 950, 952, 965, 981, 994, 1024, 1076, 1105, 1132, 1155, 1170, 1199, 1251, 1279, 1290, 1310, 1315, 1329, 1331, 1343, 1353, 1383, 1411, 1424, 1467, 1468, 1477, 1482, 1494, 1497, 1512, 3007, 3022, 3024, 3029, 3042, 3065, 3070, 3092, 3097, 3101, 3110, 3111, 3123, 3125, 3127
Zero-point energy: 138.6 kcal/mol
Entropy at 298.15 K (vibrations below 60 cm^-1 counted as 60): 465.4 J/(mol K)
Rotational constants (GHz): 2.037, 0.460, 0.422

CP(C)[C@H]1CC[C@@H]([C@@H]2CO2)C1, C9H17OP

28
CP(C)[C@H]1CC[C@@H]([C@@H]2CO2)C1
C -0.820 1.456 2.874
P -1.762 0.456 1.655
C -2.148 -0.997 2.713
C -0.366 -0.254 0.689
C -0.842 -1.326 -0.325
C -0.146 -0.990 -1.659
C 0.992 -0.038 -1.286
C 1.483 0.782 -2.436
C 2.650 0.390 -3.224
O 2.740 1.442 -2.258
C 0.374 0.788 -0.158
H -0.018 0.878 3.339
H -0.390 2.327 2.381
H -1.496 1.812 3.651
H -2.574 -1.793 2.103
H -2.887 -0.718 3.464
H -1.256 -1.375 3.217
H 0.345 -0.706 1.389
H -0.574 -2.323 0.023
H -1.927 -1.311 -0.442
H -0.841 -0.466 -2.320
H 0.203 -1.875 -2.190
H 1.837 -0.606 -0.886
H 0.732 1.402 -2.920
H 2.739 0.708 -4.254
H 3.179 -0.517 -2.957
H 1.113 1.355 0.406
H -0.340 1.500 -0.588

Harmonic vibrations (cm^-1): 10, 55, 64, 100, 147, 173, 197, 208, 208, 252, 280, 321, 345, 398, 482, 525, 596, 688, 729, 741, 821, 829, 847, 869, 873, 902, 913, 940, 960, 964, 973, 983, 1036, 1072, 1085, 1113, 1147, 1161, 1166, 1182, 1224, 1239, 1267, 1283, 1289, 1301, 1314, 1328, 1330, 1332, 1346, 1368, 1466, 1467, 1468, 1477, 1481, 1490, 1496, 1514, 1536, 3006, 3013, 3020, 3022, 3030, 3038, 3047, 3088, 3104, 3106, 3109, 3109, 3110, 3111, 3125, 3126, 3203
Zero-point energy: 154.0 kcal/mol
Entropy at 298.15 K (vibrations below 60 cm^-1 counted as 60): 470.7 J/(mol K)
Rotational constants (GHz): 2.231, 0.443, 0.390

CP(C)[C@H]1CC[C@H](C=O)C1, C8H15OP

25
CP(C)[C@H]1CC[C@H](C=O)C1
C -1.737 1.315 -2.010
P -0.671 -0.177 -1.891
C 0.840 0.491 -2.696
C -0.164 -0.039 -0.127
C -1.312 -0.306 0.853
C -0.628 -0.675 2.186
C 0.823 -1.037 1.831
C 1.826 -0.008 2.290
O 1.564 1.036 2.835
C 0.868 -1.088 0.288
H -2.663 1.152 -1.460
H -1.238 2.201 -1.613
H -1.994 1.492 -3.053
H 1.656 -0.225 -2.605
H 0.647 0.641 -3.758
H 1.148 1.441 -2.255
H 0.246 0.962 0.057
H -1.902 -1.150 0.485
H -1.983 0.545 0.954
H -1.132 -1.505 2.676
H -0.629 0.170 2.872
H 1.144 -1.993 2.253
H 2.878 -0.265 2.060
H 1.866 -0.904 -0.113
H 0.548 -2.074 -0.058

Harmonic vibrations (cm^-1): 33, 52, 66, 113, 130, 196, 212, 224, 261, 278, 297, 326, 396, 485, 626, 673, 690, 729, 795, 802, 825, 839, 875, 915, 918, 947, 965, 969, 988, 1003, 1010, 1098, 1120, 1170, 1187, 1224, 1259, 1280, 1292, 1315, 1328, 1332, 1343, 1355, 1376, 1418, 1467, 1469, 1477, 1482, 1491, 1496, 1514, 1778, 2908, 2999, 3021, 3024, 3033, 3036, 3051, 3074, 3085, 3102, 3110, 3112, 3124, 3125, 3128
Zero-point energy: 135.6 kcal/mol
Entropy at 298.15 K (vibrations below 60 cm^-1 counted as 60): 453.0 J/(mol K)
Rotational constants (GHz): 2.013, 0.654, 0.603